Calculated bond dissociation enthalpy by substituent (isolated molecules, 298.15 K, ±2 kJ/mol):

{"substituent": "carbamoyl", "molecule": "NC(=O)c1cccc(C(=O)OCC2CC2)c1", "product": "NC(=O)c1cccc(C([O])=O)c1 + [CH2]C1CC1", "bond_dissociation_enthalpy_kj_per_mol": 367.7}
{"substituent": "formyl", "molecule": "O=Cc1cccc(C(=O)OCC2CC2)c1", "product": "[O]C(=O)c1cccc(C=O)c1 + [CH2]C1CC1", "bond_dissociation_enthalpy_kj_per_mol": 368.3}
{"substituent": "aminomethyl", "molecule": "NCc1cccc(C(=O)OCC2CC2)c1", "product": "NCc1cccc(C([O])=O)c1 + [CH2]C1CC1", "bond_dissociation_enthalpy_kj_per_mol": 362.9}
{"substituent": "ethynyl", "molecule": "C#Cc1cccc(C(=O)OCC2CC2)c1", "product": "C#Cc1cccc(C([O])=O)c1 + [CH2]C1CC1", "bond_dissociation_enthalpy_kj_per_mol": 366.2}
{"substituent": "cyclopropyl", "molecule": "O=C(OCC1CC1)c1cccc(C2CC2)c1", "product": "[O]C(=O)c1cccc(C2CC2)c1 + [CH2]C1CC1", "bond_dissociation_enthalpy_kj_per_mol": 358.4}
{"substituent": "cyano", "molecule": "N#Cc1cccc(C(=O)OCC2CC2)c1", "product": "N#Cc1cccc(C([O])=O)c1 + [CH2]C1CC1", "bond_dissociation_enthalpy_kj_per_mol": 371.4}
{"substituent": "tert-butyl", "molecule": "CC(C)(C)c1cccc(C(=O)OCC2CC2)c1", "product": "CC(C)(C)c1cccc(C([O])=O)c1 + [CH2]C1CC1", "bond_dissociation_enthalpy_kj_per_mol": 362.8}
{"substituent": "acetoxy", "molecule": "CC(=O)Oc1cccc(C(=O)OCC2CC2)c1", "product": "CC(=O)Oc1cccc(C([O])=O)c1 + [CH2]C1CC1", "bond_dissociation_enthalpy_kj_per_mol": 365.5}

{"substituent": "hydroxy", "molecule": "CC(C)(O)CC=O", "product": "[CH3] + C[C](O)CC=O", "bond_dissociation_enthalpy_kj_per_mol": 356.8}
{"substituent": "ethyl", "molecule": "CCC(C)(C)CC=O", "product": "CC[C](C)CC=O + [CH3]", "bond_dissociation_enthalpy_kj_per_mol": 359.4}
{"substituent": "vinyl", "molecule": "C=CC(C)(C)CC=O", "product": "C=C[C](C)CC=O + [CH3]", "bond_dissociation_enthalpy_kj_per_mol": 304.7}
{"substituent": "carbamoyl", "molecule": "CC(C)(CC=O)C(N)=O", "product": "[CH3] + C[C](CC=O)C(N)=O", "bond_dissociation_enthalpy_kj_per_mol": 342.9}
{"substituent": "ethynyl", "molecule": "C#CC(C)(C)CC=O", "product": "C#C[C](C)CC=O + [CH3]", "bond_dissociation_enthalpy_kj_per_mol": 320.2}
{"substituent": "trifluoromethyl", "molecule": "CC(C)(CC=O)C(F)(F)F", "product": "[CH3] + C[C](CC=O)C(F)(F)F", "bond_dissociation_enthalpy_kj_per_mol": 373.3}
{"substituent": "nitro", "molecule": "CC(C)(CC=O)[N+](=O)[O-]", "product": "[CH3] + C[C](CC=O)[N+](=O)[O-]", "bond_dissociation_enthalpy_kj_per_mol": 354.5}
{"substituent": "methoxy", "molecule": "COC(C)(C)CC=O", "product": "CO[C](C)CC=O + [CH3]", "bond_dissociation_enthalpy_kj_per_mol": 354.8}

{"substituent": "isopropyl", "molecule": "CC(C)c1cccnc1N[N+](=O)[O-]", "product": "CC(C)c1cc[c]nc1N[N+](=O)[O-] + [H]", "bond_dissociation_enthalpy_kj_per_mol": 455.3}
{"substituent": "acetamido", "molecule": "CC(=O)Nc1cccnc1N[N+](=O)[O-]", "product": "CC(=O)Nc1cc[c]nc1N[N+](=O)[O-] + [H]", "bond_dissociation_enthalpy_kj_per_mol": 458.4}
{"substituent": "acetyl", "molecule": "CC(=O)c1cccnc1N[N+](=O)[O-]", "product": "CC(=O)c1cc[c]nc1N[N+](=O)[O-] + [H]", "bond_dissociation_enthalpy_kj_per_mol": 456.5}
{"substituent": "chloro", "molecule": "O=[N+]([O-])Nc1ncccc1Cl", "product": "O=[N+]([O-])Nc1n[c]ccc1Cl + [H]", "bond_dissociation_enthalpy_kj_per_mol": 458.1}
{"substituent": "H", "molecule": "2-nitroaminopyridine (O=[N+]([O-])Nc1ccccn1)", "product": "O=[N+]([O-])Nc1ccc[c]n1 + [H]", "bond_dissociation_enthalpy_kj_per_mol": 455.0}
{"substituent": "formyl", "molecule": "O=Cc1cccnc1N[N+](=O)[O-]", "product": "O=Cc1cc[c]nc1N[N+](=O)[O-] + [H]", "bond_dissociation_enthalpy_kj_per_mol": 456.6}
{"substituent": "aminomethyl", "molecule": "NCc1cccnc1N[N+](=O)[O-]", "product": "NCc1cc[c]nc1N[N+](=O)[O-] + [H]", "bond_dissociation_enthalpy_kj_per_mol": 455.6}